Calculated positions (pm) and forces (nN, ±0.014), distorted molecules. Atoms in the order of the SMILES, hydrogens last

**CC(=O)[C@@H]1CN1C(N)=O**

Energy above the relaxed shape: 80 zJ

atom x y z Fx Fy Fz
C1 52.9 96.5 -259.7 1.225 0.038 0.723
C2 110.4 85.4 -115.5 -17.570 -1.158 -4.932
O3 217.6 92.8 -86.7 14.676 0.994 3.987
C4 -5.1 60.8 -14.3 1.543 0.093 0.140
C5 28.4 78.7 129.2 -0.288 -0.002 0.076
N6 19.8 -55.1 70.8 -0.051 -0.017 -0.048
C7 -94.9 -131.9 103.0 0.076 0.033 0.053
N8 -79.2 -198.0 221.2 -0.101 -0.052 -0.013
O9 -194.0 -138.7 33.8 0.004 -0.002 0.008
H10 -16.4 180.3 -268.0 0.144 0.008 0.240
H11 136.8 110.7 -327.0 -0.100 0.028 -0.346
H12 -2.7 6.5 -286.6 0.146 -0.041 0.246
H13 -108.2 73.9 -44.5 0.147 0.071 -0.259
H14 128.4 110.3 154.7 0.020 0.009 0.066
H15 -52.1 108.7 195.1 0.072 -0.020 0.038
H16 -146.5 -269.8 240.9 0.034 0.028 -0.001
H17 14.0 -210.0 256.1 0.026 -0.010 0.018

Bond to hydrogen, length, relaxed length, force on H away from its neighbour:
C1–H10 109.1 109.1 -0.104
C1–H11 108.5 108.5 0.141
C1–H12 109.2 109.2 -0.101
C4–H13 108.2 108.2 -0.059
C5–H14 107.9 107.9 0.037
C5–H15 108.3 108.3 -0.036
N8–H16 100.4 100.4 -0.043
N8–H17 100.2 100.2 0.032

**CN(C)/C=C/S(C)(=O)=O**

Energy above the relaxed shape: 325 zJ

atom x y z Fx Fy Fz
C1 -242.5 -3.5 -165.3 5.545 -7.636 5.510
N2 -156.7 0.6 -36.0 -2.437 0.313 -0.201
C3 -215.7 78.1 77.3 -2.818 -1.373 -5.622
C4 -22.4 -6.0 -41.2 0.434 -1.878 -5.369
C5 68.1 46.4 46.4 2.116 -6.258 -12.334
S6 233.2 20.9 -3.3 0.107 -2.497 7.636
C7 286.9 -111.8 112.9 1.778 -4.306 -8.446
O8 306.7 133.7 42.0 0.878 1.892 -0.810
O9 245.8 -37.0 -130.5 -0.262 -0.168 -3.455
H10 -184.6 -70.4 -232.1 -0.989 1.148 0.061
H11 -332.9 -49.9 -135.8 -1.567 -0.620 0.005
H12 -254.0 89.5 -194.2 -0.971 7.042 -3.092
H13 -191.6 181.7 56.2 -0.443 0.561 1.024
H14 -176.0 38.3 163.6 1.453 -0.615 3.299
H15 -326.8 54.3 75.2 2.159 1.167 0.238
H16 10.8 -63.8 -145.2 -0.565 2.792 4.787
H17 43.5 84.9 129.2 -2.059 5.044 9.745
H18 398.9 -131.3 91.4 -2.837 0.739 0.548
H19 272.2 -87.5 208.5 -0.947 1.866 5.789
H20 230.3 -209.8 86.4 1.423 2.790 0.690

Bond to hydrogen, length, relaxed length, force on H away from its neighbour:
C1–H10 110.9 108.8 -1.246
C1–H11 105.8 108.8 1.612
C1–H12 98.1 109.3 7.703
C3–H13 108.4 109.5 0.238
C3–H14 103.0 108.8 3.562
C3–H15 113.6 108.6 -2.360
C4–H16 123.5 108.4 -5.489
C5–H17 94.6 107.9 11.121
C7–H18 115.7 108.8 -2.973
C7–H19 99.7 108.7 6.144
C7–H20 116.2 108.5 -3.203

**[N-]=[N+]=CCCO**

Energy above the relaxed shape: 52 zJ

atom x y z Fx Fy Fz
N1 -210.7 -195.9 -125.0 3.183 1.795 3.637
N2 -142.6 -147.2 -42.1 -4.663 -2.587 -5.079
C3 -73.6 -85.9 45.2 3.016 1.121 1.464
C4 71.7 -41.9 10.2 -2.746 0.580 -0.080
C5 80.2 111.4 13.6 -0.591 -1.025 -0.356
O6 0.3 174.9 -84.5 -4.693 -2.211 1.628
H7 -117.7 -76.8 144.7 0.412 -0.065 -0.727
H8 141.5 -82.8 80.9 0.479 -0.391 0.713
H9 98.9 -79.1 -89.0 -0.296 0.160 0.214
H10 59.2 148.4 113.6 -0.265 0.062 0.272
H11 178.9 137.6 -11.2 2.219 0.744 -0.304
H12 -94.7 139.5 -62.9 3.944 1.813 -1.381

Bond to hydrogen, length, relaxed length, force on H away from its neighbour:
C3–H7 109.2 107.8 -0.834
C4–H8 107.4 109.3 0.929
C4–H9 109.4 109.1 -0.322
C5–H10 108.7 109.4 0.323
C5–H11 105.1 108.9 2.341
O6–H12 103.7 96.1 -4.522

**CC(C)[C@@H]1N[C@H]1C(F)F**

Energy above the relaxed shape: 818 zJ

atom x y z Fx Fy Fz
C1 94.6 223.5 -46.0 4.442 -14.109 2.347
C2 28.3 98.2 39.9 -9.996 12.840 -4.706
C3 85.8 69.7 162.8 3.799 5.758 8.806
C4 -5.2 -12.9 -41.8 14.312 1.150 -2.162
N5 -104.5 -17.0 -142.6 -0.437 1.371 -3.235
C6 -110.7 -91.7 -20.3 2.760 -14.070 -6.334
C7 -96.5 -250.1 -29.6 -6.583 14.627 -19.996
F8 -7.3 -269.9 -131.7 0.781 -0.852 0.849
F9 -216.3 -291.7 -87.8 0.870 -0.404 2.042
H10 197.2 177.4 -56.7 -0.808 1.334 -0.939
H11 49.6 226.3 -135.2 -2.795 1.055 -5.033
H12 108.5 301.7 8.8 0.182 7.862 4.921
H13 -80.0 157.7 55.0 3.247 -2.631 0.368
H14 184.8 34.6 150.7 1.996 -0.948 0.179
H15 98.5 176.2 234.6 -0.222 -4.330 -3.577
H16 35.5 12.0 236.2 -1.295 -1.748 0.169
H17 105.3 -55.6 -59.7 -3.972 -0.302 -0.669
H18 -67.7 -65.2 -228.0 -1.153 0.080 2.356
H19 -171.4 -66.2 44.9 -9.782 3.948 8.905
H20 -72.7 -298.6 41.0 4.653 -10.635 15.710

Bond to hydrogen, length, relaxed length, force on H away from its neighbour:
C1–H10 113.0 109.2 -1.189
C1–H11 99.9 108.9 5.780
C1–H12 96.5 108.9 9.192
C2–H13 124.5 109.3 -4.038
C3–H14 105.7 109.1 2.163
C3–H15 129.1 109.0 -5.585
C3–H16 106.1 108.9 1.682
C4–H17 119.8 108.6 -3.456
N5–H18 104.7 101.5 -2.363
C6–H19 92.7 108.3 13.761
C7–H20 88.9 108.9 19.524

**CC#CCOC(=O)/C=C\CN**

Energy above the relaxed shape: 621 zJ

atom x y z Fx Fy Fz
C1 266.9 -27.4 -485.8 0.023 -0.020 -0.010
C2 217.3 -51.2 -350.7 0.014 -0.006 -0.024
C3 176.0 -70.1 -239.1 -0.237 0.248 0.033
C4 128.9 -95.4 -103.7 0.302 -0.751 0.631
O5 23.4 -2.4 -74.4 3.537 3.557 -12.253
C6 -41.7 7.3 24.7 9.291 -19.584 17.414
O7 6.3 -102.8 126.1 -3.597 7.155 -5.685
C8 -138.0 80.1 70.4 -7.238 7.993 -1.415
C9 -201.1 94.4 187.5 -0.023 -0.744 1.457
C10 -176.4 18.5 314.3 0.015 0.377 -0.175
N11 -243.6 86.0 425.5 -0.113 0.129 -0.018
H12 256.4 -116.7 -547.1 -0.004 0.015 0.016
H13 371.9 0.8 -483.8 -0.003 -0.004 -0.001
H14 210.9 53.1 -532.9 -0.005 -0.011 0.013
H15 90.8 -196.9 -93.4 -0.226 0.216 0.250
H16 209.0 -82.6 -31.1 -0.338 0.113 0.185
H17 -164.5 141.8 -14.1 -1.676 1.582 0.167
H18 -280.2 168.3 194.0 0.047 -0.047 -0.159
H19 -69.2 3.7 328.4 0.112 -0.124 -0.261
H20 -219.3 -81.4 304.3 0.114 -0.062 -0.190
H21 -240.8 27.6 507.8 -0.008 -0.023 0.006
H22 -194.2 171.0 449.5 0.010 -0.014 0.018

Bond to hydrogen, length, relaxed length, force on H away from its neighbour:
C1–H12 108.8 108.8 -0.021
C1–H13 108.7 108.7 -0.004
C1–H14 108.8 108.8 -0.011
C4–H15 108.9 108.9 -0.099
C4–H16 108.9 108.9 -0.112
C8–H17 107.9 107.9 1.185
C9–H18 108.4 108.4 -0.076
C10–H19 109.1 109.1 0.093
C10–H20 109.2 109.2 0.029
N11–H21 101.0 101.0 0.018
N11–H22 101.2 101.2 -0.003

**C[S@@](=O)C[C@@H](Br)CC(=O)O**

Energy above the relaxed shape: 1050 zJ

atom x y z Fx Fy Fz
C1 258.2 -142.8 -39.2 -12.004 12.284 -11.586
S2 81.7 -152.8 6.3 4.505 -0.246 13.212
O3 99.5 -59.8 156.5 -0.760 -4.429 -4.253
C4 -1.5 -37.2 -68.7 11.816 3.649 -15.912
C5 -131.7 -25.7 -69.0 -17.490 8.336 3.215
Br6 -250.4 -170.0 -88.1 -0.317 -2.001 0.103
C7 -167.8 55.6 76.0 -3.466 -2.891 -2.165
C8 -102.2 183.9 75.0 4.741 7.120 1.551
O9 -146.0 290.4 31.6 -0.468 -3.122 -0.073
O10 21.9 193.5 136.4 -0.616 -5.837 0.077
H11 309.7 -194.6 17.5 7.805 -6.874 9.389
H12 244.1 -189.0 -135.4 1.600 -0.183 -1.340
H13 262.3 -24.5 -53.0 1.584 -4.390 1.005
H14 22.1 -81.6 -201.0 -0.415 1.152 4.458
H15 37.9 68.1 -91.8 0.670 -2.381 2.002
H16 -184.0 54.7 -141.2 3.284 -2.879 1.807
H17 -121.3 -6.0 158.5 -2.370 0.719 -1.017
H18 -281.7 86.8 66.3 3.466 -2.274 1.320
H19 58.0 89.0 162.0 -1.567 4.247 -1.791

Bond to hydrogen, length, relaxed length, force on H away from its neighbour:
C1–H11 92.5 108.7 13.955
C1–H12 107.6 108.8 1.066
C1–H13 119.2 108.9 -4.420
C4–H14 141.5 109.0 -4.598
C4–H15 114.8 109.4 -2.357
C5–H16 120.1 108.7 -4.446
C7–H17 113.0 108.8 -2.110
C7–H18 118.5 108.7 -4.038
O10–H19 113.5 98.4 -4.813

**COCC[C@@H](O)Cc1ccccc1**

Energy above the relaxed shape: 121 zJ

atom x y z Fx Fy Fz
C1 259.0 -258.1 -157.3 0.461 1.086 1.672
O2 205.5 -211.3 -31.3 1.616 -0.757 -1.315
C3 67.7 -190.9 -35.2 -1.514 -0.658 -2.158
C4 18.5 -141.9 97.4 -1.189 -0.858 -0.025
C5 87.7 -15.7 146.2 0.737 0.743 -1.299
O6 222.6 -40.6 186.1 -2.544 2.621 2.779
C7 82.4 105.6 43.5 -0.388 -3.290 2.279
C8 -60.1 144.4 23.0 2.894 -1.594 -8.166
C9 -113.8 129.1 -110.2 -0.596 -0.171 2.629
C10 -246.9 169.2 -131.9 4.209 -3.767 -7.001
C11 -322.2 223.4 -38.8 -3.250 3.656 5.952
C12 -267.5 248.3 89.9 1.940 -1.546 -1.821
C13 -131.7 207.0 114.3 -5.639 3.102 4.687
H14 367.0 -267.7 -141.1 -0.545 0.037 -0.248
H15 239.5 -184.6 -235.5 -0.019 0.003 -0.057
H16 218.3 -354.2 -186.6 -0.402 -0.306 0.162
H17 40.6 -119.8 -117.2 0.433 -0.366 0.801
H18 17.0 -285.7 -64.0 0.244 0.516 0.435
H19 28.3 -223.2 171.7 0.291 0.747 -0.255
H20 -91.2 -127.5 85.2 0.990 0.376 0.267
H21 33.2 13.8 233.2 -0.186 0.708 1.238
H22 256.5 -95.7 121.1 1.924 -2.635 -2.996
H23 133.7 73.8 -47.0 -0.183 0.344 -0.221
H24 138.2 183.1 91.6 0.645 0.946 0.253
H25 -54.0 78.9 -187.5 -0.613 0.697 0.542
H26 -287.2 151.4 -234.4 0.381 0.399 1.477
H27 -423.9 256.5 -63.2 0.651 -0.337 0.452
H28 -325.7 295.5 166.3 -0.163 0.252 0.405
H29 -90.1 224.4 213.9 -0.184 0.047 -0.472

Bond to hydrogen, length, relaxed length, force on H away from its neighbour:
C1–H14 109.6 108.6 -0.577
C1–H15 109.1 109.5 0.046
C1–H16 108.4 109.3 0.378
C3–H17 111.9 109.4 -0.925
C3–H18 111.3 109.6 -0.663
C4–H19 110.6 109.2 -0.695
C4–H20 111.3 109.1 -0.956
C5–H21 106.8 109.1 1.299
O6–H22 91.7 96.4 4.418
C7–H23 108.8 109.1 -0.003
C7–H24 106.9 109.1 1.136
C9–H25 109.9 108.3 -1.033
C10–H26 111.6 108.1 -1.558
C11–H27 109.7 108.0 -0.806
C12–H28 107.0 108.1 0.489
C13–H29 109.3 108.3 -0.493

**CSC[C@@H](O)[C@@H](O)N(C)C**

Energy above the relaxed shape: 1463 zJ

atom x y z Fx Fy Fz
C1 61.8 -36.7 332.4 -1.747 9.574 5.581
S2 -90.2 48.7 285.8 0.626 -3.814 -1.116
C3 -136.6 -91.2 171.8 0.364 7.303 -5.380
C4 -45.3 -92.7 20.4 1.394 2.384 18.681
O5 -90.7 -201.6 -35.4 -0.501 -1.054 -5.231
C6 -62.1 43.1 -30.1 10.075 -1.438 -7.634
O7 36.9 136.9 11.2 -1.106 -1.830 -2.912
N8 -6.8 4.4 -165.9 1.256 3.783 -9.898
C9 150.6 -2.0 -200.6 -9.392 -8.878 14.108
C10 -48.9 114.7 -267.9 35.507 -4.790 -2.289
H11 93.8 42.3 413.0 -0.925 -2.295 -0.444
H12 70.4 -124.3 382.0 -1.014 -4.879 1.643
H13 142.6 -9.0 280.7 4.411 0.056 -5.380
H14 -230.7 -49.0 129.5 -0.030 -2.251 0.964
H15 -134.0 -176.8 229.2 -0.585 -3.149 1.130
H16 63.3 -88.4 68.5 -2.560 -1.089 -2.562
H17 -77.8 -163.5 -125.8 -0.597 -2.074 -1.484
H18 -145.7 82.1 -73.3 -5.270 1.946 1.083
H19 5.5 159.6 93.1 -1.036 2.335 5.997
H20 171.6 -45.7 -284.4 1.416 -2.491 -8.166
H21 169.1 -92.0 -114.7 0.594 2.902 -3.752
H22 194.4 69.3 -151.2 4.398 7.362 2.184
H23 -129.8 130.4 -270.8 -31.960 5.712 -0.408
H24 11.2 219.8 -245.1 -2.248 -4.212 -0.817
H25 -17.6 85.7 -391.3 -1.073 0.887 6.105

Bond to hydrogen, length, relaxed length, force on H away from its neighbour:
C1–H11 117.3 108.7 -2.103
C1–H12 101.0 108.7 4.951
C1–H13 99.8 108.7 6.371
C3–H14 111.5 109.0 -1.193
C3–H15 103.1 108.9 3.229
C4–H16 118.9 109.6 -3.415
O5–H17 98.9 97.0 0.479
C6–H18 101.9 109.8 4.611
O7–H19 90.6 96.8 6.365
C9–H20 96.8 108.8 8.500
C9–H21 125.8 108.8 -4.551
C9–H22 97.2 109.3 8.495
C10–H23 82.5 108.9 32.457
C10–H24 123.2 109.4 -4.841
C10–H25 130.6 108.9 -6.224